Computed positions (Å), displacements from the relaxed shape (Å), forces (eV/Å, ±0.009) and work on the way back, half of force times distance (eV), distorted molecules. Atoms in the order of the SMILES, hydrogens last

## COC(=O)C[C@](O)(C#N)[C@@H]1CO1

atom x y z dx dy dz Fx Fy Fz work
C1 -1.84 -3.24 -0.84 -0.04 0.00 0.03 0.52 1.31 -2.21 0.04
O2 -1.81 -1.76 -0.47 -0.04 0.11 -0.03 -1.47 -3.95 0.03 0.19
C3 -0.66 -1.27 -0.74 -0.02 -0.04 -0.04 -0.59 5.58 1.05 0.13
O4 0.28 -1.72 -1.27 -0.03 0.03 -0.02 2.36 -2.39 -1.39 0.06
C5 -0.72 0.24 -0.31 -0.04 0.03 -0.05 1.92 -2.57 0.68 0.09
C6 0.64 0.78 0.02 -0.08 0.01 0.01 3.22 -1.35 -0.35 0.14
O7 1.55 0.68 -1.11 0.00 -0.02 0.01 -0.59 -0.76 0.00 -0.01
C8 1.35 0.03 1.17 0.04 0.00 0.02 -3.60 3.41 -5.05 0.12
N9 1.74 -0.59 2.01 -0.03 -0.04 -0.03 2.22 -3.01 4.19 0.04
C10 0.65 2.22 0.32 0.06 -0.02 -0.02 -1.34 2.55 0.43 0.07
C11 1.36 2.88 1.44 0.05 0.00 0.00 -0.31 -2.15 0.08 0.01
O12 0.01 2.53 1.60 0.09 -0.02 0.05 -1.11 -0.44 -0.99 0.07
H13 -1.63 -3.28 -1.98 -0.01 0.03 -0.04 -0.55 -0.05 2.12 0.04
H14 -1.03 -3.79 -0.34 0.01 0.02 -0.01 -0.63 0.39 0.08 0.00
H15 -2.86 -3.53 -0.61 -0.06 0.06 0.01 0.22 -0.20 0.14 0.01
H16 -1.32 0.25 0.53 -0.01 -0.07 -0.09 -1.17 0.36 1.68 0.08
H17 -1.17 0.81 -1.04 -0.04 0.02 0.04 -0.87 1.21 -1.81 0.01
H18 1.54 -0.25 -1.43 0.04 -0.03 0.01 -0.19 0.97 0.47 0.02
H19 0.30 2.87 -0.55 0.00 0.04 -0.03 0.51 -0.96 1.30 0.04
H20 1.96 2.27 2.10 -0.01 -0.02 0.04 0.54 0.48 -0.30 0.01
H21 1.42 3.92 1.41 -0.10 -0.02 0.03 0.94 1.57 -0.14 0.06

Sum of the work: 1.22 eV. Energy above the relaxed shape: 1.23 eV

## C=C(C)[C@H](B(O)O)c1ccccc1

atom x y z dx dy dz Fx Fy Fz work
C1 1.55 2.24 1.63 0.17 0.10 -0.02 -5.69 -14.88 8.66 1.31
C2 0.57 1.21 1.43 0.01 0.07 0.12 3.52 2.58 -3.21 0.08
C3 0.16 0.15 2.35 0.04 0.03 0.04 -0.55 -3.34 -7.81 0.22
C4 0.00 1.00 -0.02 0.01 -0.05 0.07 -0.15 3.12 -1.86 0.14
B5 -1.50 1.76 -0.14 -0.02 0.08 0.00 0.29 -1.48 0.34 0.06
O6 -2.53 1.39 -0.99 -0.11 0.09 0.05 2.77 -3.75 -2.82 0.39
O7 -1.78 2.75 0.76 0.04 0.05 0.07 -2.03 -0.47 -2.09 0.13
C8 0.17 -0.27 -0.75 0.06 0.06 -0.05 -5.58 -4.60 1.64 0.35
C9 -0.90 -1.36 -0.58 -0.07 -0.02 -0.14 0.37 12.31 5.93 0.55
C10 -0.78 -2.49 -1.01 -0.09 0.11 -0.01 2.24 -14.11 -5.08 0.85
C11 0.33 -3.02 -1.75 -0.05 -0.14 0.09 3.25 12.80 2.65 0.86
C12 1.38 -1.95 -2.13 0.07 -0.06 -0.01 -7.08 -2.83 3.26 0.18
C13 1.07 -0.69 -1.63 -0.10 -0.06 -0.08 5.42 3.04 -0.69 0.33
H14 1.85 2.14 2.62 0.10 -0.10 -0.05 1.14 0.96 1.34 0.02
H15 1.61 2.90 1.07 -0.10 0.03 0.14 1.65 11.07 -9.33 0.57
H16 0.56 -0.90 1.91 0.13 -0.02 -0.10 -1.10 2.29 1.35 0.16
H17 -0.90 0.20 2.27 0.07 0.10 -0.13 -1.19 -0.72 0.00 0.08
H18 0.37 0.34 3.23 -0.17 0.02 -0.06 2.35 1.12 7.65 0.42
H19 0.57 1.61 -0.82 -0.01 -0.12 -0.11 -0.28 0.25 1.75 0.11
H20 -2.12 0.48 -1.69 0.01 -0.08 -0.12 -1.80 4.21 3.37 0.38
H21 -1.10 2.90 1.35 0.01 -0.01 0.05 2.01 0.44 1.63 -0.05
H22 -1.62 -1.20 0.22 0.05 -0.07 0.01 -0.34 0.40 -0.47 0.02
H23 -1.37 -3.42 -0.84 0.06 -0.06 -0.06 -0.75 1.50 0.49 0.08
H24 0.30 -3.79 -2.26 -0.18 0.07 0.02 -0.24 -8.06 -4.25 0.30
H25 2.13 -2.12 -2.77 -0.01 -0.02 0.00 2.67 -0.59 -2.02 0.01
H26 1.88 0.13 -1.75 -0.03 -0.01 0.01 -0.92 -1.25 -0.44 -0.02

Sum of the work: 7.55 eV. Energy above the relaxed shape: 7.83 eV

## CO[C@H](O)[C@H](O)C=O

atom x y z dx dy dz Fx Fy Fz work
C1 0.33 -0.76 2.10 0.03 0.00 -0.03 -1.76 -1.00 1.77 0.05
O2 0.35 -0.04 0.93 -0.03 -0.02 0.01 0.55 0.86 -1.18 0.02
C3 -0.45 -0.55 -0.11 -0.03 0.01 -0.02 1.29 -0.83 0.55 0.03
O4 -0.01 -1.86 -0.48 0.02 -0.02 0.00 -1.36 1.15 0.45 0.03
C5 -0.35 0.45 -1.26 -0.03 0.04 0.02 1.20 -2.04 -2.17 0.08
O6 0.91 0.19 -1.99 0.03 0.01 -0.02 -1.87 -0.23 0.80 0.04
C7 -0.38 1.84 -0.77 0.01 0.01 0.02 -0.13 1.38 0.41 -0.01
O8 0.52 2.63 -1.01 0.03 0.01 0.01 -1.00 -0.60 0.35 0.02
H9 0.71 -1.80 2.01 0.05 -0.02 0.02 -0.42 0.50 -0.26 0.02
H10 0.93 -0.28 2.87 0.01 -0.03 0.02 0.04 0.31 -0.31 0.01
H11 -0.76 -0.76 2.49 -0.03 0.03 -0.01 1.50 -0.42 -0.34 0.03
H12 -1.46 -0.62 0.23 0.00 0.03 -0.02 -0.83 -0.31 0.22 0.01
H13 0.75 -1.68 -1.02 -0.01 0.04 0.00 0.89 0.01 -0.63 0.00
H14 -1.20 0.22 -1.96 -0.03 0.00 -0.02 0.75 0.49 0.62 0.02
H15 1.41 0.99 -1.90 0.00 0.00 -0.04 0.33 0.54 0.09 0.00
H16 -1.31 2.08 -0.18 -0.02 -0.04 0.04 0.83 0.19 -0.38 0.02

Sum of the work: 0.36 eV. Energy above the relaxed shape: 0.36 eV

## O=C(O)C[C@H](F)Br

atom x y z dx dy dz Fx Fy Fz work
O1 -0.59 0.98 1.53 0.00 0.00 0.00 0.05 0.00 -0.07 0.00
C2 0.37 0.52 0.97 0.00 0.00 0.00 -0.04 0.02 0.13 0.00
O3 1.60 0.46 1.53 0.00 0.00 0.00 -0.01 0.01 -0.03 0.00
C4 0.39 -0.02 -0.44 0.00 0.00 0.00 -0.25 -0.65 0.40 0.00
C5 -0.99 -0.48 -0.84 0.00 0.00 0.00 -0.47 -2.46 0.83 0.00
F6 -1.38 -1.82 0.01 -0.06 -0.22 0.14 1.13 3.74 -2.28 0.60
Br7 -1.03 -0.92 -2.73 0.00 0.00 0.00 -0.09 -0.14 0.71 0.00
H8 1.52 0.85 2.41 0.00 0.00 0.00 0.00 -0.01 -0.01 0.00
H9 0.71 0.78 -1.10 0.00 0.00 0.00 -0.11 -0.01 -0.09 0.00
H10 1.10 -0.84 -0.53 0.00 0.00 0.00 0.03 0.03 0.00 0.00
H11 -1.76 0.27 -0.68 0.00 0.00 0.00 -0.24 -0.52 0.40 0.00

Sum of the work: 0.60 eV. Energy above the relaxed shape: 0.80 eV

## CCC[C@H]([SiH3])Cl

atom x y z dx dy dz Fx Fy Fz work
C1 2.11 0.24 1.56 0.00 -0.03 0.00 0.65 0.93 -1.07 0.01
C2 0.70 0.63 1.11 -0.01 -0.06 -0.01 2.33 1.38 0.55 0.06
C3 0.25 -0.15 -0.01 0.05 0.00 0.03 -3.32 -1.99 -0.45 0.09
C4 -1.23 0.22 -0.47 -0.03 0.02 0.04 3.23 -2.40 -2.84 0.13
Si5 -1.87 -0.93 -1.90 -0.01 0.01 -0.05 -1.11 -1.02 2.10 0.05
Cl6 -1.22 1.76 -1.22 0.02 -0.11 -0.03 0.01 2.20 -0.83 0.11
H7 2.10 -0.80 1.85 -0.01 -0.02 -0.02 0.34 -0.57 0.07 0.00
H8 2.84 0.44 0.74 0.02 0.07 0.00 -0.63 -0.64 0.45 0.03
H9 2.50 0.84 2.37 0.04 -0.03 -0.02 -0.31 0.05 0.42 0.01
H10 0.08 0.57 1.94 0.06 -0.04 -0.01 -1.45 -0.32 1.53 0.04
H11 0.72 1.68 0.85 0.00 -0.06 0.03 -0.01 0.61 -0.21 0.02
H12 0.90 -0.09 -0.83 0.01 -0.01 0.06 0.92 0.18 -1.32 0.04
H13 0.18 -1.23 0.27 -0.01 -0.02 0.00 0.17 0.38 -0.08 0.00
H14 -1.84 0.28 0.31 0.04 0.06 -0.04 -2.18 -0.05 2.86 0.10
H15 -0.95 -0.87 -2.98 0.01 -0.02 0.04 0.45 0.21 -0.74 0.01
H16 -3.31 -0.53 -2.24 -0.08 0.00 -0.01 1.01 -0.23 0.07 0.04
H17 -1.86 -2.41 -1.37 0.02 -0.09 -0.03 -0.09 1.27 -0.50 0.05

Sum of the work: 0.80 eV. Energy above the relaxed shape: 0.75 eV

## CC(=O)O[C@H](O)Cc1ccc(C#N)cc1

atom x y z dx dy dz Fx Fy Fz work
C1 -0.31 3.41 -1.24 0.00 0.00 0.00 -0.03 0.02 0.02 0.00
C2 -1.14 2.65 -0.25 0.00 0.00 0.00 -0.03 0.06 -0.03 0.00
O3 -2.32 2.81 -0.05 0.00 0.00 0.00 0.03 -0.02 0.01 0.00
O4 -0.41 1.75 0.42 0.00 0.00 0.00 -0.02 -0.04 0.07 0.00
C5 -1.16 0.92 1.33 0.00 0.00 0.00 -0.20 0.48 0.09 0.00
O6 -1.65 1.66 2.39 0.00 0.00 0.00 -0.04 -0.04 -0.02 0.00
C7 -0.19 -0.11 1.87 0.00 0.00 0.00 -0.83 4.61 3.89 0.00
C8 0.54 -0.67 0.89 0.21 0.35 0.10 -7.29 -11.86 -2.66 2.97
C9 1.49 -0.69 0.09 0.00 0.00 0.00 5.72 3.98 -1.61 0.00
C10 1.96 -1.51 -0.93 0.00 0.00 0.00 -0.53 -1.95 -1.06 0.00
C11 1.27 -2.68 -1.25 0.00 0.00 0.00 1.51 1.17 -0.37 0.00
C12 1.75 -3.53 -2.30 0.00 0.00 0.00 0.05 0.08 0.02 0.00
N13 2.14 -4.21 -3.15 0.00 0.00 0.00 -0.01 -0.02 0.00 0.00
C14 0.11 -3.02 -0.55 0.00 0.00 0.00 -1.37 0.83 1.79 0.00
C15 -0.35 -2.19 0.46 0.00 0.00 0.00 1.84 1.75 -0.35 0.00
H16 -0.90 4.22 -1.66 0.00 0.00 0.00 0.00 -0.02 0.01 0.00
H17 0.01 2.73 -2.03 0.00 0.00 0.00 0.01 -0.01 -0.02 0.00
H18 0.58 3.80 -0.75 0.00 0.00 0.00 0.00 0.00 0.00 0.00
H19 -1.96 0.47 0.75 0.00 0.00 0.00 0.03 -0.07 -0.01 0.00
H20 -2.34 2.23 2.02 0.00 0.00 0.00 0.00 -0.04 0.01 0.00
H21 0.61 0.42 2.37 0.00 0.00 0.00 -0.46 0.98 1.19 0.00
H22 -0.73 -0.69 2.62 0.00 0.00 0.00 0.32 -0.50 -0.42 0.00
H23 2.03 0.22 0.33 0.00 0.00 0.00 1.43 0.47 -0.83 0.00
H24 2.86 -1.26 -1.47 0.00 0.00 0.00 -0.06 0.07 0.11 0.00
H25 -0.42 -3.93 -0.80 0.00 0.00 0.00 -0.04 -0.06 0.00 0.00
H26 -1.24 -2.46 1.01 0.00 0.00 0.00 -0.03 0.12 0.16 0.00

Sum of the work: 2.97 eV. Energy above the relaxed shape: 3.76 eV